# Enthalpies of isomers, computed (gas phase, 298.15 K)

## C6H9NS (±0.4 kcal/mol)

{"isomer": "N#CCSCC1CC1", "enthalpy_above_the_lowest_of_these_kcal_per_mol": 0.0}
{"isomer": "S/N=C/C=C/C1CC1", "enthalpy_above_the_lowest_of_these_kcal_per_mol": 18.8}
{"isomer": "C#CC[C@@H]1N[C@H]1SC", "enthalpy_above_the_lowest_of_these_kcal_per_mol": 39.0}

## C15H28NO2PS2 (±0.3 kcal/mol)

{"isomer": "CP(C)N([C@@]12CCCCC[C@@H]1CCCC2)S(=O)(=O)[C@@H]1CS1", "enthalpy_above_the_lowest_of_these_kcal_per_mol": 0.0}
{"isomer": "CP(C)N([C@@]12CCCCC[C@H]1CCCC2)S(=O)(=O)[C@@H]1CS1", "enthalpy_above_the_lowest_of_these_kcal_per_mol": 5.9}
{"isomer": "CP(C)N([C@@]12CCCCC[C@H]1CCCC2)S(=O)(=O)[C@H]1CS1", "enthalpy_above_the_lowest_of_these_kcal_per_mol": 4.7}
{"isomer": "CP(C)N([C@@]12CCCCC[C@@H]1CCCC2)S(=O)(=O)[C@H]1CS1", "enthalpy_above_the_lowest_of_these_kcal_per_mol": 2.0}

## C11H16N6O3 (±0.3 kcal/mol)

{"isomer": "C[C@@](CO)(CC#N)c1ncc([C@@](C)(N)O/C=N/O)nn1", "enthalpy_above_the_lowest_of_these_kcal_per_mol": 2.0}
{"isomer": "C[C@@](CO)(CC#N)c1ncc([C@](C)(N)O/C=N/O)nn1", "enthalpy_above_the_lowest_of_these_kcal_per_mol": 0.0}
{"isomer": "C[C@@](CO)(CC#N)c1ncc([C@@](C)(N)O/C=N\\O)nn1", "enthalpy_above_the_lowest_of_these_kcal_per_mol": 3.2}
{"isomer": "C[C@@](CO)(CC#N)c1ncc([C@](C)(N)O/C=N\\O)nn1", "enthalpy_above_the_lowest_of_these_kcal_per_mol": 3.7}

## C8H10O4 (±0.5 kcal/mol)

{"isomer": "C=CO[C@@H](/C=C/C=O)CC(=O)O", "enthalpy_above_the_lowest_of_these_kcal_per_mol": 32.6}
{"isomer": "COC(=O)/C=C/C=C/CC(=O)O", "enthalpy_above_the_lowest_of_these_kcal_per_mol": 9.6}
{"isomer": "CC(=O)O[C@@H](C=O)/C=C/[C@H]1CO1", "enthalpy_above_the_lowest_of_these_kcal_per_mol": 50.3}
{"isomer": "C=CC[C@@H]1C(=O)OC[C@H]1C(=O)O", "enthalpy_above_the_lowest_of_these_kcal_per_mol": 0.0}
{"isomer": "CC(=O)CCC(=O)C(=O)CC=O", "enthalpy_above_the_lowest_of_these_kcal_per_mol": 19.2}
{"isomer": "C=C[C@@H]1C[C@@H](C(=O)OC)OC1=O", "enthalpy_above_the_lowest_of_these_kcal_per_mol": 12.0}
{"isomer": "C=C(CO/C=C/C(C)=O)C(=O)O", "enthalpy_above_the_lowest_of_these_kcal_per_mol": 25.4}
{"isomer": "C#CCCC(=O)OC(=O)CCO", "enthalpy_above_the_lowest_of_these_kcal_per_mol": 38.6}
{"isomer": "C=CCC(=O)/C=C(\\O)OC(C)=O", "enthalpy_above_the_lowest_of_these_kcal_per_mol": 15.7}
{"isomer": "CC(=O)CCOC(=O)/C=C/C=O", "enthalpy_above_the_lowest_of_these_kcal_per_mol": 20.3}
{"isomer": "C=CO[C@@H](/C=C/C(=O)O)[C@H]1CO1", "enthalpy_above_the_lowest_of_these_kcal_per_mol": 58.2}
{"isomer": "C#C[C@@H](O)CC(=O)CCC(=O)O", "enthalpy_above_the_lowest_of_these_kcal_per_mol": 34.8}

## C11H23N3O2Si (±0.7 kcal/mol)

{"isomer": "CC(C)(CCN)[C@@H]1O[C@@]1(OC#N)[Si](C)(C)CN", "enthalpy_above_the_lowest_of_these_kcal_per_mol": 55.4}
{"isomer": "CCN(c1nc(OC)c[nH]1)[Si](C)(C)CCCO", "enthalpy_above_the_lowest_of_these_kcal_per_mol": 0.0}
{"isomer": "C=C[C@@](N)(C(=O)N[C@H]1NCCCO1)[Si](C)(C)C", "enthalpy_above_the_lowest_of_these_kcal_per_mol": 6.1}
{"isomer": "CC[C@@H]1[C@@H](/C=N\\O[Si](C)(C)C)[C@@]2(N)NCO[C@@H]12", "enthalpy_above_the_lowest_of_these_kcal_per_mol": 30.9}

## C9H9Cl (±0.2 kcal/mol)

{"isomer": "Cl/C=C\\Cc1ccccc1", "enthalpy_above_the_lowest_of_these_kcal_per_mol": 0.0}
{"isomer": "Cl/C=C/Cc1ccccc1", "enthalpy_above_the_lowest_of_these_kcal_per_mol": 0.4}